**Tautomeric equilibria, computed (isolated molecules, 298.15 K, from a machine-learned potential, ±1.5 kJ/mol)**

tautomer A: tautomer B | ΔH (A to B) (kJ/mol) | ΔG (A to B) (kJ/mol)
C=CCN(C)C(=C)O: C=CCN(C)C(C)=O | -102.0 | -102.7